Electron affinities of radicals (computed, gas phase, 298.15 K, ±3 kJ/mol):

| radical | anion | electron affinity (kJ/mol) |
| --- | --- | --- |
| [CH2]C(=O)Oc1ccc2ccc(Cl)nc2c1 | [CH2-]C(=O)Oc1ccc2ccc(Cl)nc2c1 | 241.3 |